**Proton affinities, calculated (isolated molecules, 298.15 K, ±0.5 kcal/mol)**

OCCC1NCCN1:

| ion formed | atom | proton affinity (kcal/mol) |
| --- | --- | --- |
| OCCC1NCC[NH2+]1 | N | 233.7 |

OCCCN(c1cccnc1)C12CCSC1CCSC2:

| ion formed | atom | proton affinity (kcal/mol) |
| --- | --- | --- |
| OCCC[NH+](c1cccnc1)C12CCSC1CCSC2 | N | 233.9 |
| OCCCN(c1ccc[nH+]c1)C12CCSC1CCSC2 | N | 232.8 |
| OCCCN(c1cccnc1)C12CC[SH+]C1CCSC2 | S | 220.9 |
| OCCCN(c1cccnc1)C12CCSC1CC[SH+]C2 | S | 211.4 |

OCCN(CO)c1cnsn1:

| ion formed | atom | proton affinity (kcal/mol) |
| --- | --- | --- |
| OCCN(CO)c1cns[nH+]1 | N | 216.0 |
| OCC[NH+](CO)c1cnsn1 | N | 210.6 |
| OCCN(CO)c1c[nH+]sn1 | N | 209.7 |
| OCCN(C[OH2+])c1cnsn1 | O | 209.5 |

OCCN(Cc1ccccc1)c1oncc1F:

| ion formed | atom | proton affinity (kcal/mol) |
| --- | --- | --- |
| OCCN(Cc1ccccc1)c1o[nH+]cc1F | N | 222.5 |
| OCC[NH+](Cc1ccccc1)c1oncc1F | N | 218.8 |

OCCN(O)C1CCCCC1:

| ion formed | atom | proton affinity (kcal/mol) |
| --- | --- | --- |
| OCC[NH+](O)C1CCCCC1 | N | 226.2 |
| OCCN([OH2+])C1CCCCC1 | O | 205.9 |

OCCN1CCCC1:

| ion formed | atom | proton affinity (kcal/mol) |
| --- | --- | --- |
| OCC[NH+]1CCCC1 | N | 234.0 |

OCCN1CCCN1:

| ion formed | atom | proton affinity (kcal/mol) |
| --- | --- | --- |
| OCCN1CCC[NH2+]1 | N | 230.5 |
| OCC[NH+]1CCCN1 | N | 230.0 |